# Enthalpies of isomers, calculated (gas phase, 298.15 K)

## C11H16N6O (±0.8 kcal/mol)

isomer	ΔH relative to the lowest isomer listed (kcal/mol)
NCc1cccc(N(O)CCCc2nnn[nH]2)c1	56.1
CN(C)c1cc(CO)cc(N(C)c2nn[nH]n2)c1	41.0
O=C(Nc1cncnn1)N[C@]12CC[C@H]1CCCN2	17.1
O=C(Nc1nccnn1)N[C@H]1CC[C@@H]2NCC[C@@H]21	0.0

## C13H16N7O3P (±0.3 kcal/mol)

isomer	ΔH relative to the lowest isomer listed (kcal/mol)
C[P@](c1cccc(C(=O)n2ncnn2)c1)[C@@H](C(N)=O)[C@@H](N)C(N)=O	3.1
C[P@](c1cccc(C(=O)n2ncnn2)c1)[C@H](C(N)=O)[C@@H](N)C(N)=O	1.6
C[P@](c1cccc(C(=O)n2ncnn2)c1)[C@H](C(N)=O)[C@H](N)C(N)=O	0.7
C[P@](c1cccc(C(=O)n2ncnn2)c1)[C@@H](C(N)=O)[C@H](N)C(N)=O	0.0

## C12H18FNO3S (±0.3 kcal/mol)

isomer	ΔH relative to the lowest isomer listed (kcal/mol)
O=C(O)[C@H]1OCC[C@H]2[C@@H](F)CS[C@@H]3CCNC[C@]321	9.4
O=C(O)[C@H]1OCC[C@@H]2[C@H](F)CS[C@@H]3CCNC[C@]312	6.6
O=C(O)[C@H]1OCC[C@@H]2[C@H](F)CS[C@@H]3CCNC[C@@]312	5.7
O=C(O)[C@H]1OCC[C@H]2[C@H](F)CS[C@H]3CCNC[C@@]231	0.0